Electron affinities of radicals (calculated, isolated molecules, 298.15 K, ±1.8 kJ/mol):

radical: anion; electron affinity (kJ/mol)
- CC(C[NH])CCF: CC(C[NH-])CCF; 97.7